Computed positions (Å) and forces (eV/Å, ±0.009), distorted molecules. Atoms in the order of the SMILES, hydrogens last

**O=C(CCCl)/N=C/O**

Energy above the relaxed shape: 0.90 eV

atom,x (Å),y (Å),z (Å),Fx (eV/Å),Fy (eV/Å),Fz (eV/Å)
O1,1.50,0.41,0.56,-4.35,-0.31,-1.06
C2,0.28,0.29,0.19,4.39,-1.62,-1.11
C3,-0.17,-0.82,-0.88,2.36,2.07,0.09
C4,1.05,-1.68,-1.32,-0.66,1.90,1.63
Cl5,0.56,-2.89,-2.41,-0.55,-1.37,-1.42
N6,-0.74,1.12,0.54,-1.71,-0.26,-2.32
C7,-0.75,1.61,1.66,4.53,0.70,5.34
O8,-1.53,2.52,2.20,-0.79,-0.09,-0.49
H9,-0.60,-0.31,-1.76,0.10,-0.16,0.56
H10,-0.90,-1.40,-0.41,-1.30,-1.04,0.60
H11,1.44,-2.16,-0.44,0.46,0.05,0.12
H12,1.78,-1.02,-1.78,0.19,-0.19,0.06
H13,0.11,1.47,2.44,-1.33,-0.48,-1.43
H14,-2.17,2.66,1.53,-1.32,0.80,-0.56

**Nc1ccc([C@H]2C[C@@H]2/C=C\c2ccncc2)cc1**

Energy above the relaxed shape: 1.03 eV

atom,x (Å),y (Å),z (Å),Fx (eV/Å),Fy (eV/Å),Fz (eV/Å)
N1,3.24,-3.75,0.97,6.69,3.06,5.33
C2,2.18,-2.94,0.98,-3.07,0.54,-1.13
C3,1.16,-3.37,0.14,-1.03,0.58,-0.18
C4,-0.07,-2.71,0.13,0.07,-0.14,-0.15
C5,-0.31,-1.61,0.95,-0.02,0.09,0.08
C6,-1.62,-0.92,0.89,0.05,0.01,0.01
C7,-2.19,-0.17,2.05,0.01,0.01,0.02
C8,-1.66,0.61,0.88,-0.04,-0.02,0.00
C9,-2.58,1.30,-0.03,0.00,0.02,-0.02
C10,-2.24,2.10,-1.05,-0.02,-0.01,0.01
C11,-0.89,2.42,-1.50,0.03,-0.01,0.00
C12,-0.62,3.66,-2.08,0.01,0.00,0.00
C13,0.66,3.96,-2.52,-0.02,-0.02,0.02
N14,1.69,3.11,-2.44,0.01,0.03,-0.01
C15,1.43,1.91,-1.91,-0.01,-0.03,0.02
C16,0.18,1.52,-1.43,-0.01,0.03,-0.01
C17,0.73,-1.19,1.78,-0.10,-0.03,-0.08
C18,1.95,-1.84,1.80,0.46,-0.17,0.02
H19,4.17,-3.09,1.35,-3.26,-2.74,-1.02
H20,3.62,-4.13,0.19,0.23,-1.17,-2.93
H21,1.31,-4.23,-0.50,0.00,0.00,0.06
H22,-0.85,-3.07,-0.53,-0.03,0.01,-0.01
H23,-2.34,-1.39,0.24,-0.01,-0.01,-0.01
H24,-3.26,-0.19,2.19,-0.01,0.00,0.00
H25,-1.61,-0.15,2.97,0.00,0.00,0.00
H26,-0.69,1.07,1.01,0.02,0.00,0.00
H27,-3.64,1.15,0.16,0.00,0.00,0.00
H28,-3.04,2.60,-1.59,0.00,0.00,0.00
H29,-1.41,4.40,-2.18,0.00,0.00,-0.01
H30,0.87,4.92,-2.97,0.01,0.01,-0.01
H31,2.26,1.23,-1.86,-0.01,0.00,0.00
H32,0.05,0.52,-1.04,-0.01,-0.01,0.00
H33,0.59,-0.33,2.43,0.02,-0.02,-0.01
H34,2.74,-1.49,2.46,0.02,-0.01,0.01

**C=CO[C@H](/C=C/[S@@](C)=O)SC**

Energy above the relaxed shape: 5.13 eV

atom,x (Å),y (Å),z (Å),Fx (eV/Å),Fy (eV/Å),Fz (eV/Å)
C1,-0.98,-0.33,2.58,0.72,-2.98,-2.52
C2,-1.74,0.21,1.66,-3.42,5.93,-0.32
O3,-1.85,0.12,0.25,-2.09,4.43,4.53
C4,-1.23,-0.88,-0.29,-7.37,-6.81,-0.36
C5,0.07,-0.77,-0.42,9.72,0.38,-2.53
C6,0.74,0.38,-0.28,2.16,-0.41,-0.98
S7,2.58,0.45,-0.71,-2.46,-0.58,1.54
C8,3.03,0.77,1.01,4.19,12.94,-12.97
O9,3.01,-0.93,-0.92,0.46,-1.02,-0.83
S10,-2.25,-1.28,-1.94,1.49,0.57,1.58
C11,-1.69,0.23,-2.69,-1.95,0.48,-3.74
H12,-1.10,-0.20,3.59,-0.39,0.85,2.07
H13,-0.49,-1.26,2.29,0.64,0.10,0.15
H14,-2.41,1.24,2.06,1.84,-3.25,-1.61
H15,-1.54,-1.78,0.31,0.58,0.05,-0.67
H16,0.74,-1.62,-0.81,-1.33,1.12,0.70
H17,0.49,1.36,0.02,-1.02,0.48,0.30
H18,2.80,0.20,1.57,-4.80,-12.48,11.65
H19,2.65,1.75,1.18,-0.61,0.80,0.60
H20,4.04,0.97,0.82,1.97,-0.27,0.67
H21,-2.46,0.26,-3.70,2.61,0.04,2.42
H22,-1.95,1.16,-2.18,0.01,-0.37,0.40
H23,-0.61,0.21,-2.95,-0.96,-0.01,-0.11

**CC#C[C@H](C=O)Cc1cccs1**

Energy above the relaxed shape: 1.70 eV

atom,x (Å),y (Å),z (Å),Fx (eV/Å),Fy (eV/Å),Fz (eV/Å)
C1,1.45,-0.33,3.26,1.21,-3.67,-1.34
C2,0.40,0.03,2.36,-2.04,0.88,-1.72
C3,-0.48,0.39,1.59,0.75,-0.47,0.81
C4,-1.54,0.77,0.63,2.48,1.93,-0.60
C5,-2.38,-0.33,0.29,-2.82,-5.25,0.62
O6,-2.96,-0.56,-0.76,0.81,1.01,0.58
C7,-0.96,1.42,-0.68,5.47,0.03,3.25
C8,0.15,0.54,-1.39,-2.93,5.01,4.62
C9,-0.13,-0.32,-2.27,-0.44,-6.03,-5.32
C10,1.07,-1.05,-2.72,0.05,1.77,1.82
C11,2.20,-0.62,-2.08,-3.67,2.20,1.06
S12,1.75,0.73,-1.00,2.14,-0.79,-0.13
H13,1.37,0.13,4.18,0.05,1.23,1.91
H14,1.40,-1.48,3.48,0.00,1.95,-0.42
H15,2.43,-0.19,2.78,-0.47,0.17,0.44
H16,-2.20,1.48,1.13,-0.15,0.43,0.09
H17,-2.55,-1.16,1.14,0.46,1.74,-1.25
H18,-1.69,1.57,-1.35,-2.88,0.87,-2.47
H19,-0.39,2.38,-0.38,-1.42,-1.23,-0.52
H20,-1.10,-0.65,-2.69,0.52,0.71,0.69
H21,1.12,-1.84,-3.37,-0.25,-1.53,-1.56
H22,3.18,-0.75,-2.23,3.14,-0.96,-0.55